# Reaction thermochemistry, computed (isolated molecules, 298.15 K, ±0.6 kcal/mol)

| reaction | type | ΔH (kcal/mol) | Gibbs energy of reaction (kcal/mol) |
| --- | --- | --- | --- |
| CCCC(N)CC(C)C + ClCl (chlorine) = CCCC(N)CC(C)CCl + Cl (hydrogen chloride) | chlorination of a saturated carbon | -28.4 | -27.3 |
| CCCC(N)CC(C)C + C (methane) = CC (ethane) + CCC(N)CC(C)C | exchange of groups with methane | 2.7 | 1.9 |
| CCCC(N)CC(F)(F)F + C (methane) = CC(N)CC(F)(F)F + CCC (propane) | exchange of groups with methane | 2.0 | 0.5 |
| CCCC(N)CC(F)(F)F + ClCl (chlorine) = CC(Cl)CC(N)CC(F)(F)F + Cl (hydrogen chloride) | chlorination of a saturated carbon | -30.9 | -29.8 |
| CCCC(N)CC(N)=O + C (methane) = CC(N)=O (acetamide) + CCCC(C)N | exchange of groups with methane | 5.2 | 1.0 |
| CCCC(N)CC(N)=O + O (water) = CCCC(N)CC(=O)O + N (ammonia) | hydrolysis of the C(=O)-N bond | 1.7 | 1.7 |
| CCCC(N)CC1CC1 + [H][H] (hydrogen) = CCCC(N)CC(C)C | opening of the three-membered ring with hydrogen | -36.8 | -29.0 |
| CCCC(N)CC1CC1 + ClCl (chlorine) = NC(CCCCl)CC1CC1 + Cl (hydrogen chloride) | chlorination of a saturated carbon | -28.8 | -28.5 |
| CCCC(N)CCC + C (methane) = CCCC (butane) + CCCCN | exchange of groups with methane | 5.5 | 3.6 |
| CCCC(N)CCC + ClCl (chlorine) = CCCC(N)C(Cl)CC + Cl (hydrogen chloride) | chlorination of a saturated carbon | -31.9 | -31.1 |
| CCCC(N)CCc1ccccc1 + C (methane) = CC(N)CCc1ccccc1 + CCC (propane) | exchange of groups with methane | 2.2 | 0.2 |
| CCCC(N)CCc1ccccc1 + O[N+](=O)[O-] (nitric acid) = CCCC(N)CCc1ccc([N+](=O)[O-])cc1 + O (water) | nitration of the aromatic ring with nitric acid | -32.0 | -30.6 |
| CCCC(N)CN + ClCl (chlorine) = CCCC(N)C(N)Cl + Cl (hydrogen chloride) | chlorination of a saturated carbon | -35.5 | -35.0 |
| CCCC(N)CN + ClCl (chlorine) = CC(Cl)CC(N)CN + Cl (hydrogen chloride) | chlorination of a saturated carbon | -30.8 | -30.0 |
| CCCC(N)CN(C)C + C (methane) = CCCC(C)N + CN(C)C (trimethylamine) | exchange of groups with methane | 4.4 | 2.6 |
| CCCC(N)CN(C)C + ClCl (chlorine) = CCC(Cl)C(N)CN(C)C + Cl (hydrogen chloride) | chlorination of a saturated carbon | -30.2 | -29.7 |